Geometry, calculated (gas phase, Å, at the energy minimum):

29
C10H16N2S
C -0.193 -0.615 2.803
C -0.276 1.833 -1.004
H -2.356 -1.266 1.359
H -2.054 0.451 1.065
H 2.416 -0.414 0.264
N 1.953 0.096 1.011
H -0.284 1.580 -4.389
C -0.274 -0.772 1.289
H -0.558 0.368 3.100
S -0.772 2.983 0.230
H -0.807 -1.373 3.288
H -0.268 2.238 1.228
H -0.429 -2.914 1.429
C 0.177 -2.180 0.897
C -0.501 2.163 -2.343
C 0.347 0.617 -0.683
H -0.983 3.101 -2.583
H 0.834 -0.723 3.144
H 2.383 1.012 1.051
C 0.765 -0.218 -1.722
H 1.219 -2.347 1.171
H 0.868 -0.551 -3.837
N 0.574 0.299 0.697
C -0.102 1.308 -3.359
H 0.048 -2.360 -0.169
H -1.828 -0.726 -0.236
C 0.543 0.114 -3.051
H 1.271 -1.144 -1.485
C -1.714 -0.558 0.835
SMILES: CC(C)(C)N(N)c1ccccc1S

27
C9H15N3
H 0.392 0.673 -2.616
C 3.095 -0.211 0.788
C -1.967 0.469 0.782
C -1.028 0.421 -0.260
N 2.118 0.311 1.723
H 4.073 -0.076 1.245
C -2.823 0.224 -1.880
C -0.186 0.395 2.423
C -0.487 0.032 -2.597
H 1.070 0.291 -0.719
N -1.427 0.474 -1.590
H 3.075 -2.211 1.181
H -3.453 0.974 -1.407
H -2.974 0.297 -2.954
N 2.972 -1.600 0.381
H 2.050 -1.771 -0.000
H -2.263 0.503 2.894
H -0.157 -1.003 -2.443
H -0.963 0.102 -3.572
C -1.530 0.461 2.100
C 0.336 0.332 0.068
H -3.155 -0.767 -1.546
H 0.135 0.394 3.456
C 0.762 0.333 1.397
H -3.024 0.511 0.578
H 2.282 0.036 2.677
H 3.075 0.406 -0.108
SMILES: CN(C)c1cccc(NCN)c1

45
C15H23BN2O4
B 0.901 0.715 1.904
H -0.310 3.182 1.754
H -4.055 -0.160 1.978
N 3.606 0.039 -1.178
C -1.110 -0.258 -2.086
H -2.350 0.138 2.402
C 0.620 3.127 1.191
H -1.426 0.338 -4.129
C 2.153 1.690 -0.149
H 4.782 -1.395 -2.081
H -0.881 1.657 -3.107
C -0.278 1.369 -0.326
H 0.095 0.231 3.585
O -2.725 -0.610 0.503
H -1.055 -1.308 -2.371
H -1.254 1.449 0.153
H 3.031 1.860 0.477
H -1.664 -3.482 1.332
C -0.170 -0.042 -0.899
C -1.649 -2.423 1.579
C -3.040 -0.540 1.896
O -0.416 -0.952 0.202
C 2.348 0.407 -0.903
H -0.244 2.103 -1.137
O 1.925 -0.146 2.186
H -0.723 -2.208 2.109
N 1.434 -1.519 -1.975
H 0.568 3.838 0.363
H -3.749 -2.557 2.111
H -2.722 -2.041 3.455
C 0.851 1.709 0.656
C -1.685 -1.549 0.322
C 1.260 -0.384 -1.294
H -2.128 -0.044 -1.762
C -2.871 -1.970 2.379
H 2.830 -2.781 -2.818
H 0.259 0.418 -3.635
C -0.764 0.593 -3.303
H -1.919 -2.098 -0.587
H 2.583 -0.222 1.494
C 3.767 -1.093 -1.859
O -0.075 0.830 2.855
H 2.131 2.513 -0.874
C 2.685 -1.865 -2.262
H 1.431 3.440 1.851
SMILES: CC[C@]1(O[C@H]2CCCO2)C[C@@](C)(B(O)O)Cc2nccnc21

45
C15H23BN2O4
C 2.072 -0.427 -0.905
H 2.066 -2.617 -2.600
H -1.234 -2.512 2.436
C -0.850 2.190 0.531
H -4.252 -1.184 2.304
H 0.290 0.979 3.431
H 2.193 0.563 -0.469
H -1.850 0.718 -2.580
O -3.629 -0.470 2.150
O -2.155 -2.251 2.419
H -0.118 5.182 -0.489
B -2.341 -0.915 2.189
C 3.065 -2.511 -0.680
H 0.065 -1.501 1.176
C 2.970 -2.187 -2.173
N 0.408 2.024 -1.497
C 2.869 -0.663 -2.171
H 3.828 -2.560 -2.728
O 0.719 -0.679 -1.206
H -1.244 0.542 4.192
C 0.426 3.360 -1.499
C -0.226 1.442 -0.483
H -1.592 -1.698 -0.704
H 2.464 -3.378 -0.404
O 2.582 -1.357 0.024
H 3.853 -0.208 -2.061
N -0.804 3.523 0.532
C -0.261 -0.072 -0.379
C -0.045 -0.416 1.100
C -0.164 4.101 -0.488
C -1.648 1.519 1.610
H 2.371 -0.247 -3.041
H -2.676 1.448 1.249
H -1.682 2.197 2.462
H -2.795 -0.767 -2.678
H 0.920 -0.002 1.404
C -1.142 0.117 2.044
H 0.935 3.844 -2.322
H -2.409 -0.191 -0.308
H -1.053 -0.799 -2.979
H -0.073 -0.712 3.769
H 4.093 -2.682 -0.360
C -1.836 -0.351 -2.372
C -0.509 0.235 3.446
C -1.595 -0.622 -0.894
SMILES: CC[C@]1(O[C@@H]2CCCO2)C[C@](C)(B(O)O)Cc2nccnc21

26
C7H11N5O3
C 0.790 0.650 -0.879
H 0.235 -2.925 1.755
H -1.145 -1.559 3.320
N 1.740 -0.604 -2.543
C 2.679 0.317 -2.608
C -1.098 -1.344 1.175
H -0.400 -0.057 2.768
C 1.824 1.624 -0.999
C -1.205 -0.238 0.170
O 1.876 2.710 -0.236
H -3.009 0.878 -1.919
H 3.459 0.144 -3.334
H 0.285 -2.565 0.020
H 1.064 -1.482 1.177
N -0.155 0.739 0.158
H 1.034 2.780 0.241
C 0.201 -2.129 1.013
N 0.758 -0.413 -1.643
O -0.660 2.061 0.332
N -2.255 -0.152 -0.551
H -2.158 -0.240 2.720
H -1.945 -2.004 0.986
H -1.291 2.179 -0.400
O -2.186 0.949 -1.430
C -1.211 -0.760 2.583
N 2.773 1.443 -1.876
SMILES: CC(C)/C(=N/O)N(O)c1nncnc1O

26
C7H11N5O3
N -2.344 0.713 3.093
C 1.240 -0.832 -1.422
O -0.765 -1.758 0.537
O 2.529 1.091 -0.047
N -1.685 -0.056 2.203
H -0.965 -1.706 1.491
H 1.539 -2.736 -0.438
C 2.130 -1.990 -0.966
H -3.038 2.582 3.499
H -1.414 3.237 -0.426
N -0.655 -0.394 0.159
H -0.480 -0.470 -2.699
C -1.507 1.827 0.775
H 0.618 -1.733 -3.266
H 2.590 -2.462 -1.833
N -2.133 2.582 1.629
C -1.257 0.460 1.079
N 1.265 0.784 0.469
H 1.874 -0.102 -1.929
C 0.153 -1.298 -2.382
O -1.126 2.316 -0.402
C 0.677 -0.108 -0.234
C -2.519 1.973 2.774
H 2.920 -1.637 -0.306
H 2.833 1.769 0.561
H -0.480 -2.053 -1.921
SMILES: CC(C)/C(=N\O)N(O)c1nncnc1O